Computed reaction enthalpies from bond strengths (isolated molecules, 298.15 K, bond dissociation enthalpies in kcal/mol, machine-learned potential, ±0.5 kcal/mol)

Cc1ccc([N+](=O)[O-])nc1 + C -> Cc1cnc([N+](=O)[O-])cc1C + [H][H]: ΔH 8.3 kcal/mol
  broken: C-H in Cc1ccc([N+](=O)[O-])nc1 112.8, C-H in C 104.7
  formed: C-C in Cc1cnc([N+](=O)[O-])cc1C 105.1, H-H in [H][H] 104.1